Acidities, computed (isolated molecules, 298.15 K, machine-learned potential, ±2 kJ/mol)

NCC(N)C(=O)OCC1CC1

ion formed	atom	deprotonation enthalpy (kJ/mol)
NC[C-](N)C(=O)OCC1CC1	C	1541
[NH-]C(CN)C(=O)OCC1CC1	N	1602
[NH-]CC(N)C(=O)OCC1CC1	N	1606

N#Cc1nc[nH]n1

ion formed	atom	deprotonation enthalpy (kJ/mol)
N#Cc1nc[n-]n1	N	1359

C=Cc1ccc(C(=O)O)nc1

ion formed	atom	deprotonation enthalpy (kJ/mol)
C=Cc1ccc(C(=O)[O-])nc1	O	1438

Cc1cccc(OS(=O)(=O)O)c1

ion formed	atom	deprotonation enthalpy (kJ/mol)
Cc1cccc(OS(=O)(=O)[O-])c1	O	1283

CN(CCc1ccccc1)C(=O)CC1CC1

ion formed	atom	deprotonation enthalpy (kJ/mol)
CN(CCc1ccccc1)C(=O)[CH-]C1CC1	C	1554